A distorted molecule: calculated positions (Å), displacements from the relaxed shape (Å), forces (meV/Å, ±9) and work on the way back, half of force times distance (meV); atoms in the order of the SMILES, hydrogens last

CC(C)(C)[C@H]1NC(=O)[C@@H]1Oc1ccccc1

33
positions, displacements, forces, work
C 0.401 -0.967 3.742 -0.033 0.003 0.045 2079 -1307 -2153 85
C 0.687 -0.237 2.393 0.030 0.006 0.021 -720 -814 -385 17
C 0.696 1.265 2.626 0.022 0.002 0.005 -1581 176 178 17
C 2.028 -0.677 1.739 0.046 0.011 -0.018 -2517 -918 376 66
C -0.421 -0.682 1.408 0.033 -0.029 -0.002 -1374 2479 673 59
N -1.819 -0.160 1.727 -0.010 0.003 0.017 844 322 -1916 20
C -2.082 0.375 0.428 -0.033 0.020 -0.041 3245 -2108 3398 144
O -3.044 0.851 -0.035 -0.022 0.011 0.011 -1894 1058 -1328 -19
C -0.564 0.037 0.056 0.022 -0.017 0.014 -1047 314 -252 16
O -0.387 -0.838 -1.005 -0.006 -0.010 0.021 332 -78 -1156 13
C -0.323 -0.282 -2.280 0.015 -0.009 0.003 -439 446 -261 6
C -0.996 0.911 -2.644 -0.012 -0.003 -0.032 -447 -33 2142 32
C -0.898 1.407 -3.937 -0.009 0.015 -0.020 86 -465 343 7
C -0.190 0.701 -4.882 -0.018 0.006 -0.001 883 -1132 -933 11
C 0.457 -0.529 -4.555 0.001 -0.029 -0.018 -1676 2064 2078 49
C 0.400 -1.007 -3.238 0.021 -0.022 0.003 -778 1299 -461 23
H 1.215 -0.780 4.411 -0.028 -0.030 0.018 400 248 605 4
H -0.497 -0.668 4.164 0.003 -0.014 -0.002 -1698 629 786 8
H 0.396 -2.071 3.581 0.000 -0.021 0.030 -162 701 72 6
H -0.297 1.644 3.021 -0.016 0.035 0.007 1054 -552 -405 20
H 0.872 1.790 1.688 -0.022 -0.033 -0.024 296 187 154 8
H 1.442 1.490 3.372 -0.006 -0.013 0.022 368 304 27 3
H 2.001 -1.755 1.603 0.009 0.009 0.024 29 -141 -221 3
H 2.153 -0.202 0.791 -0.009 -0.016 -0.014 343 390 -474 1
H 2.772 -0.488 2.431 -0.036 -0.041 0.005 1880 658 1026 45
H -0.437 -1.727 1.264 -0.006 0.008 0.004 171 -1231 -102 6
H -2.444 -0.354 2.480 0.005 0.016 0.023 -290 -166 334 -2
H 0.009 0.947 -0.082 -0.012 -0.008 -0.013 290 167 81 3
H -1.629 1.439 -1.853 -0.040 0.008 0.028 950 -755 -1319 40
H -1.393 2.317 -4.203 0.000 0.006 -0.026 -203 325 -46 -2
H -0.139 1.076 -5.914 -0.030 0.003 -0.023 34 -220 543 7
H 0.990 -1.057 -5.255 -0.025 -0.005 0.025 1064 -1044 -1593 31
H 0.865 -1.908 -2.943 -0.002 -0.003 0.008 476 -804 193 -2

Sum of the work: 726 meV. Energy above the relaxed shape: 730 meV